Bond dissociation enthalpies (calculated, gas phase, 298.15 K, from a machine-learned potential, ±0.5 kcal/mol):

C#CCC(C)F

bond: radicals formed | bond dissociation enthalpy (kcal/mol)
- C-C: [C]#C + [CH2]C(C)F | 126.2
- C-C: C#C[CH2] + C[CH]F | 80.2
- C-C: C#CC[CH]F + methyl radical ([CH3]) | 93.8
- C-F: C#CC[CH]C + fluorine atom ([F]) | 115.6
- C-H: [C]#CCC(C)F + hydrogen atom ([H]) | 133.4
- C-H: C#C[CH]C(C)F + hydrogen atom ([H]) | 90.8
- C-H: C#CC[C](C)F + hydrogen atom ([H]) | 99.2
- C-H: C#CCC([CH2])F + hydrogen atom ([H]) | 103.3

C#CCC(F)C(C)(C)C

- C-C: [C]#C + [CH2]C(F)C(C)(C)C | 124.3
- C-C: C#C[CH2] + CC(C)(C)[CH]F | 79.0
- C-F: C#CC[CH]C(C)(C)C + fluorine atom ([F]) | 114.6
- C-C: C#CC[CH]F + tert-butyl radical (C[C](C)C) | 88.5
- C-C: C#CCC(F)[C](C)C + methyl radical ([CH3]) | 86.0
- C-H: [C]#CCC(F)C(C)(C)C + hydrogen atom ([H]) | 133.4
- C-H: C#C[CH]C(F)C(C)(C)C + hydrogen atom ([H]) | 88.5
- C-H: C#CC[C](F)C(C)(C)C + hydrogen atom ([H]) | 98.7
- C-H: C#CCC(F)C([CH2])(C)C + hydrogen atom ([H]) | 101.7

C#CCC(F)CC(=C)C

- C-C: [C]#C + [CH2]C(F)CC(=C)C | 126.1
- C-C: C#C[CH2] + C=C(C)C[CH]F | 80.7
- C-F: C#CC[CH]CC(=C)C + fluorine atom ([F]) | 115.2
- C-C: C#CC[CH]F + [CH2]C(=C)C | 79.7
- C-C: C#CCC([CH2])F + C=[C]C | 99.5
- C-C: C#CCC(F)C[C]=C + methyl radical ([CH3]) | 99.8
- C-H: [C]#CCC(F)CC(=C)C + hydrogen atom ([H]) | 133.4
- C-H: C#C[CH]C(F)CC(=C)C + hydrogen atom ([H]) | 91.0
- C-H: C#CC[C](F)CC(=C)C + hydrogen atom ([H]) | 98.9
- C-H: C#CCC(F)[CH]C(=C)C + hydrogen atom ([H]) | 88.8
- C-H: [CH]=C(C)CC(F)CC#C + hydrogen atom ([H]) | 112.1
- C-H: C#CCC(F)CC([CH2])=C + hydrogen atom ([H]) | 88.3

C#CCC(F)CC(C)C

- C-C: [C]#C + [CH2]C(F)CC(C)C | 126.2
- C-C: C#C[CH2] + CC(C)C[CH]F | 80.3
- C-F: C#CC[CH]CC(C)C + fluorine atom ([F]) | 115.6
- C-C: C#CC[CH]F + [CH2]C(C)C | 92.9
- C-C: C#CCC([CH2])F + isopropyl radical (C[CH]C) | 88.9
- C-C: C#CCC(F)C[CH]C + methyl radical ([CH3]) | 88.3
- C-H: [C]#CCC(F)CC(C)C + hydrogen atom ([H]) | 133.5
- C-H: C#C[CH]C(F)CC(C)C + hydrogen atom ([H]) | 90.6
- C-H: C#CC[C](F)CC(C)C + hydrogen atom ([H]) | 99.0
- C-H: C#CCC(F)[CH]C(C)C + hydrogen atom ([H]) | 100.5
- C-H: C#CCC(F)C[C](C)C + hydrogen atom ([H]) | 96.7
- C-H: C#CCC(F)CC([CH2])C + hydrogen atom ([H]) | 101.8